Tautomers, calculated (isolated molecules, 298.15 K, machine-learned potential, ±2 kJ/mol)

| tautomer A | tautomer B | ΔH (A to B) (kJ/mol) | ΔG (A to B) (kJ/mol) | B at equilibrium (%) |
| --- | --- | --- | --- | --- |
| CC(=O)Oc1cc(C)cc(S(C)(=O)=O)c1 | C=C(O)Oc1cc(C)cc(S(C)(=O)=O)c1 | 105 | 107 | <1 |
| CC(=O)Oc1cc(C)cc(S)c1 | C=C(O)OC1=CC(=S)C=C(C)C1 | 177 | 183 | <1 |
| CC(=O)Oc1cc(C)cc(S)c1 | C=C1C=C(S)CC(OC(C)=O)=C1 | 99 | 102 | <1 |
| CC(=O)Oc1cc(C)cc(S)c1 | CC(=O)OC1=CC(=S)CC(C)=C1 | 92 | 96 | <1 |
| CC(=O)Oc1cc(C)cc(S)c1 | CC(=O)OC1=CC(C)=CC(=S)C1 | 90 | 93 | <1 |
| CC(=O)Oc1cc(Cl)cc(C(F)(F)F)c1 | C=C(O)Oc1cc(Cl)cc(C(F)(F)F)c1 | 103 | 105 | <1 |